Molecules relaxed and distorted: calculated positions (Å); atoms in the order of the SMILES, hydrogens last

N[C@H]1C[C@@H]2CCC[C@H]1C2

Relaxed:
24
positions
N 0.22 -1.75 -2.01
C -0.08 -1.20 -0.68
C 1.25 -0.84 0.03
C 1.23 0.69 0.21
C 0.55 1.08 1.53
C -0.81 0.39 1.67
C -1.64 0.49 0.39
C -0.80 0.15 -0.85
C 0.36 1.13 -0.96
H 0.78 -2.59 -1.91
H -0.64 -2.03 -2.47
H -0.68 -1.88 -0.07
H 1.37 -1.37 0.98
H 2.08 -1.13 -0.62
H 2.24 1.11 0.18
H 0.42 2.17 1.55
H 1.19 0.82 2.38
H -0.65 -0.66 1.92
H -1.36 0.82 2.51
H -2.03 1.50 0.28
H -2.50 -0.18 0.46
H -1.44 0.14 -1.73
H 0.05 2.18 -0.88
H 0.88 0.99 -1.91

0.32 eV higher:
24
positions
N 0.22 -1.73 -2.04
C -0.05 -1.23 -0.66
C 1.27 -0.84 0.02
C 1.23 0.67 0.20
C 0.56 1.06 1.53
C -0.81 0.38 1.66
C -1.66 0.47 0.40
C -0.79 0.16 -0.86
C 0.36 1.15 -0.93
H 0.74 -2.60 -1.92
H -0.64 -2.03 -2.49
H -0.66 -1.90 -0.09
H 1.39 -1.40 0.98
H 2.11 -1.16 -0.62
H 2.24 1.12 0.18
H 0.41 2.16 1.56
H 1.16 0.81 2.37
H -0.61 -0.66 1.92
H -1.37 0.84 2.50
H -2.07 1.50 0.29
H -2.48 -0.17 0.45
H -1.44 0.18 -1.71
H 0.07 2.19 -0.88
H 0.90 0.95 -1.92

C=C(C)C=[N+]=[N-]

Relaxed:
12
positions
C -0.68 -1.44 0.72
C -0.15 -0.34 0.17
C -0.71 0.28 -1.08
C 0.99 0.31 0.78
N 1.50 1.39 0.25
N 1.93 2.33 -0.23
H -1.53 -1.93 0.27
H -0.27 -1.88 1.62
H -1.02 1.31 -0.90
H 0.04 0.30 -1.87
H -1.56 -0.29 -1.43
H 1.48 -0.03 1.68

1.58 eV higher:
12
positions
C -0.78 -1.45 0.72
C -0.17 -0.32 0.21
C -0.75 0.15 -1.11
C 0.98 0.15 0.64
N 1.43 1.36 0.24
N 2.00 2.33 -0.23
H -1.51 -1.94 0.28
H -0.25 -1.79 1.57
H -1.09 1.29 -0.82
H 0.05 0.26 -1.87
H -1.59 -0.23 -1.51
H 1.43 -0.10 1.56

O=C(NB(O)O)Nc1ccco1

Relaxed:
19
positions
O -0.09 -2.63 -0.93
C 0.03 -1.50 -0.48
N 0.06 -0.38 -1.25
B -0.06 -0.40 -2.70
O -0.22 -1.55 -3.38
O 0.00 0.81 -3.31
N 0.18 -1.31 0.88
C 0.09 -0.09 1.52
C 1.01 0.88 1.78
C 0.31 1.94 2.44
C -0.98 1.52 2.53
O -1.14 0.30 1.97
H 0.19 0.50 -0.78
H -0.23 -2.30 -2.75
H -0.09 0.72 -4.26
H 0.05 -2.15 1.42
H 2.06 0.82 1.54
H 0.70 2.87 2.80
H -1.87 1.96 2.95

8.38 eV higher:
19
positions
O -0.22 -2.58 -1.03
C -0.12 -1.42 -0.46
N -0.02 -0.27 -1.24
B -0.05 -0.49 -2.73
O -0.27 -1.61 -3.37
O 0.14 0.80 -3.16
N 0.15 -1.26 0.67
C 0.14 -0.05 1.51
C 1.14 0.85 1.75
C 0.28 2.14 2.36
C -1.09 1.45 2.59
O -1.24 0.21 1.78
H 0.11 0.45 -0.75
H -0.28 -2.42 -2.86
H -0.06 0.77 -4.56
H 0.31 -2.11 1.35
H 2.06 0.74 1.74
H 0.60 2.91 2.95
H -1.89 1.92 2.96

C[Si](C)(C)C=C=CC(F)F

10.27 eV higher:
22
positions
C -0.98 2.39 -0.51
Si -0.05 1.20 0.56
C 0.13 1.81 2.23
C 1.73 0.88 -0.26
C -0.97 -0.50 0.60
C -0.46 -1.38 0.19
C 0.17 -2.70 -0.18
C -0.18 -3.20 -1.75
F 0.89 -3.25 -2.32
F -0.65 -4.45 -1.61
H -0.45 3.35 -0.65
H -1.18 1.89 -1.52
H -1.93 2.47 -0.17
H 0.77 1.17 2.80
H 0.85 2.70 2.16
H -0.59 1.95 2.73
H 1.42 0.33 -1.42
H 2.19 0.02 0.33
H 2.18 1.52 -0.44
H -2.05 -0.48 0.94
H 0.55 -3.31 0.30
H -0.77 -2.60 -2.19

Relaxed:
22
positions
C -1.02 2.33 -0.55
Si -0.03 1.13 0.48
C 0.23 1.84 2.19
C 1.60 0.74 -0.33
C -1.01 -0.45 0.64
C -0.54 -1.60 0.23
C -0.01 -2.71 -0.22
C -0.20 -3.13 -1.63
F 1.00 -3.23 -2.27
F -0.76 -4.37 -1.68
H -0.51 3.29 -0.63
H -1.17 1.94 -1.56
H -2.00 2.51 -0.11
H 0.80 1.15 2.82
H 0.76 2.78 2.15
H -0.73 2.02 2.69
H 1.46 0.29 -1.31
H 2.19 0.05 0.28
H 2.19 1.65 -0.46
H -2.01 -0.45 1.08
H 0.59 -3.35 0.41
H -0.83 -2.44 -2.20